# Enthalpies of isomers, computed (gas phase, 298.15 K)

## C8H12N2O3 (±1 kJ/mol)

{"isomer": "CC(=O)N[C@]1(C#N)[C@@H](C)OC[C@H]1O", "enthalpy_above_the_lowest_of_these_kj_per_mol": 0}
{"isomer": "CC(=O)N[C@]1(C#N)[C@H](O)CO[C@H]1C", "enthalpy_above_the_lowest_of_these_kj_per_mol": 1}
{"isomer": "CC(=O)N[C@]1(C#N)[C@@H](O)CO[C@@H]1C", "enthalpy_above_the_lowest_of_these_kj_per_mol": 1}
{"isomer": "CC(=O)N[C@@]1(C#N)[C@@H](C)OC[C@H]1O", "enthalpy_above_the_lowest_of_these_kj_per_mol": 5}

## C11H13N3O (±3 kJ/mol)

{"isomer": "CC(C)c1nc2ccc(C(N)=O)cc2[nH]1", "enthalpy_above_the_lowest_of_these_kj_per_mol": 0}
{"isomer": "CCc1ccc2nc(NC(C)=O)[nH]c2c1", "enthalpy_above_the_lowest_of_these_kj_per_mol": 2}
{"isomer": "CC(=O)c1nc2ccc(N(C)C)cc2[nH]1", "enthalpy_above_the_lowest_of_these_kj_per_mol": 116}

## C5H10S (±0.7 kJ/mol)

{"isomer": "C/C=C(/C)SC", "enthalpy_above_the_lowest_of_these_kj_per_mol": 0}
{"isomer": "C/C=C(\\C)SC", "enthalpy_above_the_lowest_of_these_kj_per_mol": 5}

## C6H6N2O3S (±0.9 kJ/mol)

{"isomer": "O=C(Oc1ncns1)[C@H]1C[C@H]1O", "enthalpy_above_the_lowest_of_these_kj_per_mol": 0}
{"isomer": "O=C(Oc1ncns1)[C@H]1C[C@@H]1O", "enthalpy_above_the_lowest_of_these_kj_per_mol": 3}

## C10H16O2 (±0.9 kJ/mol)

{"isomer": "C=C[C@H](CC(=O)O)C[C@@H](C)C=C", "enthalpy_above_the_lowest_of_these_kj_per_mol": 0}
{"isomer": "C=C[C@H](CC(=O)O)C[C@H](C)C=C", "enthalpy_above_the_lowest_of_these_kj_per_mol": 2}

## C12H16F2N4O3S (±1.3 kJ/mol)

{"isomer": "CCO[C@H](O)[C@@H](F)C[C@@](C)(F)ONc1nc2cncnc2s1", "enthalpy_above_the_lowest_of_these_kj_per_mol": 0}
{"isomer": "CCO[C@H](O)[C@H](F)C[C@](C)(F)ONc1nc2cncnc2s1", "enthalpy_above_the_lowest_of_these_kj_per_mol": 8}
{"isomer": "CCO[C@H](O)[C@H](F)C[C@@](C)(F)ONc1nc2cncnc2s1", "enthalpy_above_the_lowest_of_these_kj_per_mol": 11}
{"isomer": "CCO[C@H](O)[C@@H](F)C[C@](C)(F)ONc1nc2cncnc2s1", "enthalpy_above_the_lowest_of_these_kj_per_mol": 16}

## C14H20N2O5S2 (±1.4 kJ/mol)

{"isomer": "O=S(=O)(c1nc2c(o1)CCC2)[C@]12CNCS[C@@H]1OCCCOC2", "enthalpy_above_the_lowest_of_these_kj_per_mol": 0}
{"isomer": "O=S(=O)(c1nc2c(o1)CCC2)[C@]12CNCS[C@H]1OCCCOC2", "enthalpy_above_the_lowest_of_these_kj_per_mol": 6}

## C10H11NO2 (±2 kJ/mol)

{"isomer": "NC(=O)CCc1cccc(C=O)c1", "enthalpy_above_the_lowest_of_these_kj_per_mol": 0}
{"isomer": "NC(=O)c1cccc(CCC=O)c1", "enthalpy_above_the_lowest_of_these_kj_per_mol": 10}
{"isomer": "CC(=O)NCc1cccc(C=O)c1", "enthalpy_above_the_lowest_of_these_kj_per_mol": 21}
{"isomer": "Cc1cccc(NC(=O)CC=O)c1", "enthalpy_above_the_lowest_of_these_kj_per_mol": 26}
{"isomer": "NC/C=C/c1cccc(C(=O)O)c1", "enthalpy_above_the_lowest_of_these_kj_per_mol": 43}
{"isomer": "CC(=O)Nc1cccc(/C=C\\O)c1", "enthalpy_above_the_lowest_of_these_kj_per_mol": 48}
{"isomer": "COC(=O)/C=C/c1cccc(N)c1", "enthalpy_above_the_lowest_of_these_kj_per_mol": 60}
{"isomer": "COc1cccc(/C=C/C(N)=O)c1", "enthalpy_above_the_lowest_of_these_kj_per_mol": 78}
{"isomer": "CCc1cccc(/C=C/[N+](=O)[O-])c1", "enthalpy_above_the_lowest_of_these_kj_per_mol": 341}
{"isomer": "C=Cc1cccc(CC[N+](=O)[O-])c1", "enthalpy_above_the_lowest_of_these_kj_per_mol": 343}
{"isomer": "C=CCc1cccc(C[N+](=O)[O-])c1", "enthalpy_above_the_lowest_of_these_kj_per_mol": 359}
{"isomer": "C=CCCc1cccc([N+](=O)[O-])c1", "enthalpy_above_the_lowest_of_these_kj_per_mol": 359}